Conformers (calculated, gas phase, atoms numbered as in the SMILES, hydrogens last, machine-learned potential, ±0.4 kJ/mol)

OCc1cc(C2CC2)n[nH]1:

| conformer | shape | relative energy (kJ/mol) |
| --- | --- | --- |
| 1 | H11-O1-C2-C3 -59°; O1-C2-C3-C4 133°; C4-C5-C6-C7 142° | 0.00 |
| 2 | H11-O1-C2-C3 60°; O1-C2-C3-C4 -137°; C4-C5-C6-C7 -34° | 1.18 |
| 3 | H11-O1-C2-C3 -175°; O1-C2-C3-C4 -172°; C4-C5-C6-C7 -37° | 4.45 |
| 4 | H11-O1-C2-C3 170°; O1-C2-C3-C4 162°; C4-C5-C6-C7 37° | 9.91 |

CSCNC(=O)[C@@H](S)CBr:

| conformer | shape | relative energy (kJ/mol) |
| --- | --- | --- |
| 1 | C1-S2-C3-N4 68°; S2-C3-N4-C5 -111°; C3-N4-C5-O6 -2°; N4-C5-C7-S8 107°; C5-C7-S8-H18 49° | 0.00 |
| 2 | C1-S2-C3-N4 -64°; S2-C3-N4-C5 105°; C3-N4-C5-O6 7°; N4-C5-C7-S8 108°; C5-C7-S8-H18 50° | 0.73 |
| 3 | C1-S2-C3-N4 64°; S2-C3-N4-C5 -106°; C3-N4-C5-O6 -3°; N4-C5-C7-S8 0°; C5-C7-S8-H18 80° | 2.75 |
| 4 | C1-S2-C3-N4 67°; S2-C3-N4-C5 -106°; C3-N4-C5-O6 -4°; N4-C5-C7-S8 37°; C5-C7-S8-H18 -167° | 10.37 |
| 5 | C1-S2-C3-N4 56°; S2-C3-N4-C5 77°; C3-N4-C5-O6 173°; N4-C5-C7-S8 91°; C5-C7-S8-H18 49° | 16.67 |

O=C(O)CC1=CCC[C@@H]1c1ccco1:

| conformer | shape | relative energy (kJ/mol) |
| --- | --- | --- |
| 1 | O1-C2-O3-H15 0°; O1-C2-C4-C5 3°; C2-C4-C5-C6 -119°; C8-C9-C10-C11 127° | 0.00 |
| 2 | O1-C2-O3-H15 0°; O1-C2-C4-C5 -5°; C2-C4-C5-C6 -120°; C8-C9-C10-C11 125° | 2.87 |
| 3 | O1-C2-O3-H15 -1°; O1-C2-C4-C5 -151°; C2-C4-C5-C6 -121°; C8-C9-C10-C11 126° | 6.44 |
| 4 | O1-C2-O3-H15 0°; O1-C2-C4-C5 5°; C2-C4-C5-C6 -113°; C8-C9-C10-C11 -61° | 6.82 |
| 5 | O1-C2-O3-H15 1°; O1-C2-C4-C5 22°; C2-C4-C5-C6 0°; C8-C9-C10-C11 121° | 8.33 |

CCc1ccccc1O:

| conformer | shape | relative energy (kJ/mol) |
| --- | --- | --- |
| 1 | C1-C2-C3-C4 101°; C7-C8-O9-H19 1° | 0.00 |
| 2 | C1-C2-C3-C4 0°; C7-C8-O9-H19 0° | 2.44 |

CC(C)C1(C(=O)O)CC1:

| conformer | shape | relative energy (kJ/mol) |
| --- | --- | --- |
| 1 | C1-C2-C4-C5 -63°; C2-C4-C5-O6 0°; C4-C5-O7-H17 180° | 0.00 |
| 2 | C1-C2-C4-C5 -163°; C2-C4-C5-O6 -171°; C4-C5-O7-H17 179° | 4.36 |
| 3 | C1-C2-C4-C5 -63°; C2-C4-C5-O6 1°; C4-C5-O7-H17 0° | 27.03 |
| 4 | C1-C2-C4-C5 64°; C2-C4-C5-O6 92°; C4-C5-O7-H17 -3° | 29.53 |
| 5 | C1-C2-C4-C5 161°; C2-C4-C5-O6 -6°; C4-C5-O7-H17 -2° | 29.97 |